Calculated bonds broken and formed (gas phase, 298.15 K, bond dissociation enthalpies in kcal/mol, ±0.5 kcal/mol):

CC(C)COCN(C)C + O -> CC(C)COCO + CNC; broken C-N in CC(C)COCN(C)C 80.4, O-H in O 118.6; formed C-O in CC(C)COCO 97.5, N-H in CNC 93.8; ΔH 199.0 - 191.3 = 7.7 kcal/mol

CC(C)COCS(C)(=O)=O + S -> CS(=O)(=O)CS + CC(C)CO; broken C-O in CC(C)COCS(C)(=O)=O 87.2, S-H in S 90.9; formed C-S in CS(=O)(=O)CS 77.1, O-H in CC(C)CO 104.5; ΔH 178.1 - 181.6 = -3.5 kcal/mol

CC(C)COCc1ccccc1 + CCl -> C + CC(C)(Cl)COCc1ccccc1; broken H-C in CC(C)COCc1ccccc1 97.9, C-Cl in CCl 83.6; formed H-C in C 104.7, C-Cl in CC(C)(Cl)COCc1ccccc1 86.1; ΔH 181.5 - 190.8 = -9.3 kcal/mol